**Reaction thermochemistry (calculated, gas phase, 298.15 K, machine-learned potential, ±2 kJ/mol)**

| reaction | type | ΔH (kJ/mol) | ΔG (kJ/mol) | log10 K |
| --- | --- | --- | --- | --- |
| SC1CCCC(S)O1 + ClCl = SC1CC(Cl)CC(S)O1 + Cl | chlorination of a saturated carbon | -123.3 | -122.0 | 21.4 |
| SC1CCCC(S)O1 + ClCl = SC1CCCC(S)(Cl)O1 + Cl | chlorination of a saturated carbon | -127.5 | -124.7 | 21.9 |
| BrC1CCOC1 = C1=CCOC1 + Br | loss of hydrogen bromide | 68.3 | 24.5 | -4.3 |
| BrC1CCOC1 + N = NC1CCOC1 + Br | exchange of bromine for amino | 17.8 | 20.6 | -3.6 |
| BrC1COC(Br)C1 = BrC1C=CCO1 + Br | loss of hydrogen bromide | 62.0 | 17.0 | -3.0 |
| BrC1COC(Br)C1 + ClCl = ClC1(Br)COC(Br)C1 + Cl | chlorination of a saturated carbon | -105.5 | -101.2 | 17.7 |
| C#CC1CC(Br)CO1 = C#CC1CC=CO1 + Br | loss of hydrogen bromide | 56.1 | 10.7 | -1.9 |
| C#CC1CC(Br)CO1 = C#CC1C=CCO1 + Br | loss of hydrogen bromide | 70.2 | 24.0 | -4.2 |
| C#CC1CC(C#N)CO1 + ClCl = C#CC1(Cl)CC(C#N)CO1 + Cl | chlorination of a saturated carbon | -128.6 | -125.9 | 22.1 |
| C#CC1CC(C#N)CO1 + C = C#CC1CC(C)CO1 + C#N | exchange of groups with methane | 32.9 | 30.2 | -5.3 |
| C#CC1CC(C=C)CO1 + C = C#C + C=CC1COC(C)C1 | exchange of groups with methane | 13.3 | 12.7 | -2.2 |
| C#CC1CC(C=C)CO1 + O = C#CC1CC(CCO)CO1 | addition of water to the C=C bond | -33.8 | 13.1 | -2.3 |
| C#CC1CC(C=O)CO1 + C = C#C + CC1CC(C=O)CO1 | exchange of groups with methane | 11.7 | 11.9 | -2.1 |
| C#CC1CC(C=O)CO1 + [H][H] = C=CC1CC(C=O)CO1 | hydrogenation of the C#C bond to C=C | -179.0 | -141.7 | 24.8 |
| C#CC1CC(CO)CO1 = C#CC1CC(=C)CO1 + O | loss of water | 36.5 | -12.9 | 2.3 |
| C#CC1CC(CO)CO1 + C = C#C + CC1CC(CO)CO1 | exchange of groups with methane | 11.7 | 12.6 | -2.2 |
| C#CC1CC(Cl)CO1 + ClCl = C#CC1CC(Cl)(Cl)CO1 + Cl | chlorination of a saturated carbon | -112.6 | -108.9 | 19.1 |
| C#CC1CC(Cl)CO1 + O = C#CC1CC(O)CO1 + Cl | exchange of chlorine for hydroxyl | 15.0 | 18.5 | -3.2 |
| C#CC1CC(F)CO1 + C = C#C + CC1CC(F)CO1 | exchange of groups with methane | 9.0 | 8.1 | -1.4 |
| C#CC1CC(F)CO1 + ClCl = C#CC1(Cl)CC(F)CO1 + Cl | chlorination of a saturated carbon | -128.9 | -125.9 | 22.1 |
| C#CC1CC(N)CO1 + [H][H] = C=CC1CC(N)CO1 | hydrogenation of the C#C bond to C=C | -178.1 | -140.6 | 24.6 |
| C#CC1CC(N)CO1 + C = C#C + CC1CC(N)CO1 | exchange of groups with methane | 13.8 | 13.5 | -2.4 |
| C#CC1CC(OC)CO1 + [H][H] = C=CC1CC(OC)CO1 | hydrogenation of the C#C bond to C=C | -180.5 | -143.5 | 25.1 |
| C#CC1CC(OC)CO1 + ClCl = C#CC1CC(OC)C(Cl)O1 + Cl | chlorination of a saturated carbon | -142.4 | -139.4 | 24.4 |